## Conformers, computed (gas phase, atoms numbered as in the SMILES, hydrogens last, from a machine-learned potential, ±0.1 kcal/mol)

### C[C@H]1CCCN[C@@H]1C(F)F

conformer: shape | ΔE (kcal/mol)
1: N6-C7-C8-F9 168°; C1 on C2 equatorial; C8 on C7 equatorial | 0.00
2: N6-C7-C8-F9 166°; C1 on C2 equatorial; C8 on C7 equatorial | 0.75
3: N6-C7-C8-F9 -82°; C1 on C2 equatorial; C8 on C7 equatorial | 1.89
4: N6-C7-C8-F9 53°; C1 on C2 equatorial; C8 on C7 equatorial | 4.05
5: N6-C7-C8-F9 56° | 5.51

### C[C@H]1CCCOC[C@H]1[N+](=O)[O-]

conformer: shape; ΔE (kcal/mol)
1: C7-C8-N9-O10 -122°; 0.00
2: C7-C8-N9-O10 35°; 0.62
3: C7-C8-N9-O10 -142°; 1.71
4: C7-C8-N9-O10 -164°; 3.67

### C[C@H]1CCCOC[C@H]2C[C@H](O)OCN[C@]21C

1: C9-C10-O11-H33 177°; 0.00
2: C9-C10-O11-H33 -46°; 2.95
3: C9-C10-O11-H33 174°; 3.43
4: C9-C10-O11-H33 -167°; 4.55

### C[C@H]1CCCOC[C@H]2C[C@@H](O)OCN[C@@]21C

1: C9-C10-O11-H33 166°; 0.00
2: C9-C10-O11-H33 -178°; 0.55
3: C9-C10-O11-H33 168°; 3.47
4: C9-C10-O11-H33 50°; 3.65

### C[C@H]1CCCOC[C@@H]2C[C@H](O)OCN[C@]21C

1: C9-C10-O11-H33 179°; 0.00
2: C9-C10-O11-H33 179°; 2.67
3: C9-C10-O11-H33 -52°; 2.98
4: C9-C10-O11-H33 176°; 3.48
5: C9-C10-O11-H33 -76°; 4.74

### C[C@H]1CCCON[C@@H]1C(F)(F)F

1: N7-C8-C9-F10 164°; 0.00
2: N7-C8-C9-F10 160°; 4.05
3: N7-C8-C9-F10 175°; 5.17
4: N7-C8-C9-F10 -177°; 6.16